Calculated acidities (gas phase, 298.15 K, ±0.02 eV)

**CC(=O)OCCc1cccc(C2CC2)c1**

| ion formed | atom | deprotonation enthalpy (eV) |
| --- | --- | --- |
| [CH2-]C(=O)OCCc1cccc(C2CC2)c1 | C | 16.006 |

**CC(=O)OCCc1cccc(C=O)c1**

| ion formed | atom | deprotonation enthalpy (eV) |
| --- | --- | --- |
| [CH2-]C(=O)OCCc1cccc(C=O)c1 | C | 15.736 |

**CC(=O)OCCc1cccc(Cl)c1**

| ion formed | atom | deprotonation enthalpy (eV) |
| --- | --- | --- |
| [CH2-]C(=O)OCCc1cccc(Cl)c1 | C | 15.864 |

**CC(=O)OCCc1cccc(N)c1**

| ion formed | atom | deprotonation enthalpy (eV) |
| --- | --- | --- |
| CC(=O)OCCc1cccc([NH-])c1 | N | 15.785 |
| [CH2-]C(=O)OCCc1cccc(N)c1 | C | 15.994 |

**CC(=O)OCCc1cccc(O)c1**

| ion formed | atom | deprotonation enthalpy (eV) |
| --- | --- | --- |
| CC(=O)OCCc1cccc([O-])c1 | O | 15.008 |
| [CH2-]C(=O)OCCc1cccc(O)c1 | C | 15.792 |

**CC(=O)OCCc1cccc(S)c1**

| ion formed | atom | deprotonation enthalpy (eV) |
| --- | --- | --- |
| CC(=O)OCCc1cccc([S-])c1 | S | 14.631 |
| [CH2-]C(=O)OCCc1cccc(S)c1 | C | 15.866 |

**CC(=O)OCCc1cccc([N+](=O)[O-])c1**

| ion formed | atom | deprotonation enthalpy (eV) |
| --- | --- | --- |
| [CH2-]C(=O)OCCc1cccc([N+](=O)[O-])c1 | C | 15.630 |

**CC(=O)Oc1cccc(CCC(C)(C)C)c1**

| ion formed | atom | deprotonation enthalpy (eV) |
| --- | --- | --- |
| [CH2-]C(=O)Oc1cccc(CCC(C)(C)C)c1 | C | 15.699 |